Vibrations, computed (gas phase, harmonic)

CC(=O)c1c[nH]c(Br)n1, C5H5BrN2O:

Frequencies (harmonic, cm-1): 64, 116, 124, 126, 262, 282, 305, 402, 544, 546, 567, 642, 667, 700, 813, 942, 980, 995, 1046, 1100, 1145, 1211, 1333, 1348, 1402, 1447, 1467, 1476, 1510, 1587, 1747, 3055, 3126, 3172, 3294, 3667
Zero-point energy: 61.8 kcal/mol
Entropy at 298.15 K (vibrations below 60 cm^-1 counted as 60): 395.7 J/(mol K)
Rotational constants (GHz): 3.552, 0.511, 0.448

CC(=O)c1c[nH]c(C#N)n1, C6H5N3O:

Frequencies (harmonic, cm-1): 64, 115, 115, 120, 212, 225, 360, 447, 471, 550, 562, 599, 617, 661, 685, 717, 835, 952, 1000, 1012, 1047, 1111, 1156, 1265, 1332, 1381, 1407, 1450, 1467, 1476, 1535, 1582, 1752, 2292, 3055, 3126, 3173, 3295, 3656
Zero-point energy: 67.0 kcal/mol
Entropy at 298.15 K (vibrations below 60 cm^-1 counted as 60): 394.5 J/(mol K)
Rotational constants (GHz): 3.697, 0.785, 0.650